Calculated positions (Å) and forces (eV/Å, ±0.009), a distorted molecule. Atoms in the order of the SMILES, hydrogens last

## CS/C=C(/O)CCC(=O)O

Energy above the relaxed shape: 5.262 eV

20
positions, forces
C 0.293 1.453 -3.583 7.136 -7.569 5.245
S -0.867 0.739 -2.329 1.816 -1.086 0.243
C 0.273 -0.563 -1.687 -2.251 5.879 8.445
C 0.514 -0.665 -0.201 -0.492 4.315 -7.503
O 1.283 -1.673 0.145 0.959 -0.463 -4.900
C 0.266 0.617 0.739 2.754 -2.575 -1.890
C -0.887 0.278 1.504 -4.414 -1.128 4.661
C -0.590 -0.725 2.832 2.519 3.312 -9.632
O 0.422 -1.322 2.846 3.757 -1.510 0.624
O -1.503 -0.919 3.592 -9.770 3.896 -2.692
H 0.668 0.532 -4.207 -0.965 1.531 0.866
H -0.247 1.970 -4.154 -3.470 5.213 -4.374
H 1.380 1.679 -3.036 -3.197 0.631 -1.510
H 0.465 -1.339 -2.216 1.199 -4.960 -3.654
H 1.124 -1.653 0.998 -0.156 -1.017 7.525
H 1.185 0.829 1.363 -1.022 -0.414 -0.583
H 0.025 1.498 0.165 0.233 -0.088 -0.649
H -1.872 -0.096 0.962 2.334 0.521 0.821
H -1.209 1.188 2.007 -0.462 0.194 0.195
H -1.151 -1.248 4.277 3.488 -4.683 8.761

Bond to hydrogen, length, relaxed length, force on H away from its neighbour:
C1–H11 1.174 1.088 -1.970
C1–H12 0.941 1.088 7.512
C1–H13 1.238 1.087 -3.360
C3–H14 0.959 1.084 6.272
O5–H15 0.868 0.968 7.401
C6–H16 1.131 1.092 -1.230
C6–H17 1.079 1.087 0.221
C7–H18 1.185 1.092 -2.480
C7–H19 1.088 1.091 0.389
O10–H20 0.837 0.965 10.472